Distorted molecules, calculated positions (Å) and forces (eV/Å, ±0.009). Atoms in the order of the SMILES, hydrogens last

CS(=O)(=O)C1=CCC[C@@H]1c1ccc(N)cc1:

Energy above the relaxed shape: 0.188 eV

Positions:
C1 2.625 0.074 0.497
S2 1.967 1.372 1.499
O3 2.605 1.294 2.780
O4 2.019 2.586 0.734
C5 0.275 0.965 1.706
C6 -0.214 0.465 2.841
C7 -1.698 0.261 2.755
C8 -2.085 0.955 1.430
C9 -0.769 1.188 0.636
C10 -0.569 0.270 -0.546
C11 -0.208 0.777 -1.791
C12 0.030 -0.064 -2.872
C13 -0.093 -1.446 -2.733
N14 0.203 -2.301 -3.796
C15 -0.456 -1.962 -1.486
C16 -0.687 -1.114 -0.414
H17 2.516 -0.868 1.027
H18 2.108 0.053 -0.458
H19 3.676 0.321 0.363
H20 0.390 0.233 3.708
H21 -2.216 0.692 3.612
H22 -1.932 -0.806 2.753
H23 -2.543 1.917 1.646
H24 -2.796 0.373 0.848
H25 -0.710 2.215 0.277
H26 -0.094 1.847 -1.916
H27 0.317 0.354 -3.829
H28 0.091 -1.841 -4.797
H29 -0.259 -3.194 -3.752
H30 -0.548 -3.034 -1.358
H31 -0.955 -1.541 0.545

Forces:
C1 -0.004 -0.008 -0.001
S2 -0.014 0.011 -0.041
O3 0.014 -0.002 0.031
O4 0.002 0.003 0.002
C5 0.006 -0.002 0.009
C6 0.005 -0.016 0.049
C7 0.025 0.015 -0.028
C8 0.008 -0.031 0.003
C9 -0.015 0.000 -0.004
C10 -0.008 -0.007 -0.004
C11 0.017 0.039 -0.014
C12 -0.008 -0.006 0.062
C13 -0.045 0.088 -0.136
N14 -0.146 1.308 -2.860
C15 0.006 -0.059 -0.007
C16 -0.001 0.011 0.034
H17 0.005 -0.006 0.005
H18 -0.005 0.003 -0.002
H19 0.005 0.002 0.002
H20 -0.014 0.007 -0.025
H21 -0.006 0.002 0.013
H22 -0.004 -0.014 -0.001
H23 -0.005 0.025 0.003
H24 -0.004 0.004 -0.002
H25 0.002 0.008 -0.006
H26 -0.004 -0.019 0.005
H27 -0.002 0.002 -0.021
H28 0.245 -1.394 3.038
H29 -0.055 0.017 -0.090
H30 -0.005 0.014 0.000
H31 0.002 0.003 -0.010

Bond to hydrogen, length, relaxed length, force on H away from its neighbour:
C1–H17 1.086 1.086 0.007
C1–H18 1.086 1.086 0.004
C1–H19 1.088 1.088 0.005
C6–H20 1.082 1.082 -0.029
C7–H21 1.090 1.090 0.014
C7–H22 1.092 1.092 0.015
C8–H23 1.087 1.087 0.025
C8–H24 1.088 1.088 0.002
C9–H25 1.090 1.090 0.010
C11–H26 1.083 1.083 -0.020
C12–H27 1.083 1.083 0.019
N14–H28 1.107 1.007 -3.350
N14–H29 1.006 1.006 0.006
C15–H30 1.084 1.084 -0.013
C16–H31 1.083 1.083 -0.011

C=C[C@@H]([SiH3])C[C@@H](C=C)[S@](C)=O:

Energy above the relaxed shape: 1.896 eV

Positions:
C1 2.192 -1.773 -0.927
C2 1.904 -0.963 0.113
C3 0.668 -1.163 0.920
Si4 0.986 -1.982 2.629
C5 -0.158 0.131 1.145
C6 -0.656 0.719 -0.262
C7 -1.663 -0.026 -0.847
C8 -1.553 -0.590 -2.067
S9 -1.190 2.529 0.222
C10 -1.187 3.080 -1.502
O11 -0.178 3.146 0.872
H12 1.536 -2.438 -1.253
H13 3.130 -1.603 -1.406
H14 2.569 -0.233 0.455
H15 -0.055 -1.851 0.359
H16 1.634 -3.310 2.499
H17 -0.203 -2.071 3.479
H18 2.076 -1.054 3.332
H19 0.545 0.932 1.612
H20 -1.041 0.066 1.828
H21 0.266 0.897 -0.818
H22 -2.548 -0.235 -0.223
H23 -2.369 -1.065 -2.440
H24 -0.724 -0.370 -2.646
H25 -1.561 4.122 -1.417
H26 -0.180 3.020 -1.846
H27 -1.984 2.451 -2.117

Forces:
C1 2.564 3.977 2.235
C2 -1.257 -2.035 -0.623
C3 -2.332 -0.751 0.331
Si4 1.896 1.190 -0.020
C5 0.829 1.890 -0.196
C6 3.246 2.664 3.992
C7 -2.239 -2.163 -1.551
C8 -0.033 1.691 2.542
S9 -7.671 -5.540 -5.116
C10 -2.823 -0.315 -0.158
O11 7.429 4.261 4.467
H12 -2.587 -2.949 -1.415
H13 0.352 -0.257 -0.528
H14 1.073 1.062 0.367
H15 1.072 0.522 0.563
H16 -0.204 0.063 -0.064
H17 -0.233 0.036 -0.020
H18 -1.176 -0.896 -0.562
H19 -1.163 -1.185 -0.716
H20 0.692 -0.409 -0.454
H21 -0.217 -0.188 -0.508
H22 0.322 0.157 -0.424
H23 -1.908 -1.618 -1.259
H24 1.443 0.107 -1.129
H25 0.427 -0.536 -0.408
H26 0.593 -0.005 -0.578
H27 1.905 1.229 1.231

Bond to hydrogen, length, relaxed length, force on H away from its neighbour:
C1–H12 0.989 1.083 4.164
C1–H13 1.067 1.080 0.506
C2–H14 1.045 1.087 1.545
C3–H15 1.145 1.095 -1.267
Si4–H16 1.483 1.476 -0.140
Si4–H17 1.464 1.479 0.175
Si4–H18 1.595 1.477 -1.573
C5–H19 1.164 1.092 -1.806
C5–H20 1.118 1.095 -0.800
C6–H21 1.091 1.093 0.045
C7–H22 1.103 1.087 -0.528
C8–H23 1.015 1.080 2.753
C8–H24 1.035 1.082 1.810
C10–H25 1.110 1.087 -0.678
C10–H26 1.066 1.090 0.747
C10–H27 1.187 1.087 -2.568